**Computed reaction energies (gas phase, 298.15 K, ±3 kJ/mol)**

{"reaction": "NC(=O)CC(=S)C(=O)O + methane, C → CCC(N)=O + O=C(O)C=S", "delta_h_kj_per_mol": 39, "delta_g_kj_per_mol": 24}
{"reaction": "NC(=O)CC(=S)C(=O)O + chlorine, ClCl → NC(=O)C(Cl)C(=S)C(=O)O + hydrogen chloride, Cl", "delta_h_kj_per_mol": -98, "delta_g_kj_per_mol": -95}
{"reaction": "NC(=O)CC(=S)C(=O)O + methane, C → CCC(=S)C(=O)O + formamide, NC=O", "delta_h_kj_per_mol": 35, "delta_g_kj_per_mol": 23}
{"reaction": "NC(=O)CC(=S)C(=O)O + methanol, CO → COC(=O)C(=S)CC(N)=O + water, O", "delta_h_kj_per_mol": -12, "delta_g_kj_per_mol": -8}
{"reaction": "NC(=O)CC(=S)C(=O)O → NC(=O)CC=S + carbon dioxide, O=C=O", "delta_h_kj_per_mol": -23, "delta_g_kj_per_mol": -73}
{"reaction": "NC(=O)CC(=S)C(=O)O + water, O → ammonia, N + O=C(O)CC(=S)C(=O)O", "delta_h_kj_per_mol": 14, "delta_g_kj_per_mol": 12}
{"reaction": "NC(=O)CC(=S)C(=O)O + methylamine, CN → CNC(=O)C(=S)CC(N)=O + water, O", "delta_h_kj_per_mol": -49, "delta_g_kj_per_mol": -46}